Computed electron affinities of radicals (isolated molecules, 298.15 K, from a machine-learned potential, ±0.6 kcal/mol):

radical: anion | electron affinity (kcal/mol)
NC(=O)[C]1CCCC1O: NC(=O)[C-]1CCCC1O | 39.1
[CH2]C(=O)OC1CCC(OC(C)=O)CC1: [CH2-]C(=O)OC1CCC(OC(C)=O)CC1 | 43.5
[CH2]C(=O)Nc1ccc2c(SC)c[nH]c2c1: [CH2-]C(=O)Nc1ccc2c(SC)c[nH]c2c1 | 44.9
[CH2]C(=O)OC(F)CP(C)C: [CH2-]C(=O)OC(F)CP(C)C | 53.2
CCc1c[nH]c([S])n1: CCc1c[nH]c([S-])n1 | 53.8
CC(C)C(O)[CH]C(=O)CCC(=O)O: CC(C)C(O)[CH-]C(=O)CCC(=O)O | 55.9
CCC1=C[N]C(S)=N1: CCc1c[n-]c(S)n1 | 56.4
CC(C)C(O)CC(=O)C[CH]C(=O)O: CC(C)C(O)CC(=O)C[CH-]C(=O)O | 56.5
CSc1c[nH]c2cc([N]C(C)=O)ccc12: CSc1c[nH]c2cc([N-]C(C)=O)ccc12 | 60.5
CSC1=C[N]c2cc(NC(C)=O)ccc21: CSc1c[n-]c2cc(NC(C)=O)ccc12 | 61.8
NC(=O)C1CCCC1[O]: NC(=O)C1CCCC1[O-] | 65.7
CC(C)C([O])CC(=O)CCC(=O)O: CC(C)C([O-])CC(=O)CCC(=O)O | 68.1
CC(C)C(O)CC(=O)[CH]CC(=O)O: CC(C)C(O)CC(=O)[CH-]CC(=O)O | 71.6
CN(C[O])C(=O)C[N+](=O)[O-]: CN(C[O-])C(=O)C[N+](=O)[O-] | 74.1
[NH]C(=O)C1CCCC1O: [NH-]C(=O)C1CCCC1O | 77.2
CC(C)C(O)CC(=O)CCC([O])=O: CC(C)C(O)CC(=O)CCC(=O)[O-] | 92.2